Proton affinities, computed (gas phase, 298.15 K, ±0.5 kcal/mol)

O=C(c1ccccn1)n1cnnc1:

ion formed: atom; proton affinity (kcal/mol)
O=C(c1ccccn1)n1cn[nH+]c1: N; 225.1
O=C(c1cccc[nH+]1)n1cnnc1: N; 208.1
[OH+]=C(c1ccccn1)n1cnnc1: O; 195.0

CP(C)c1ccc(OC23CCCCC2CC(NO)CN3CN)cc1:

C[PH+](C)c1ccc(OC23CCCCC2CC(NO)CN3CN)cc1: P; 234.9
CP(C)c1ccc(OC23CCCCC2CC(NO)C[NH+]3CN)cc1: N; 234.7
CP(C)c1ccc(OC23CCCCC2CC(NO)CN3C[NH3+])cc1: N; 234.6
CP(C)c1ccc(OC23CCCCC2CC([NH2+]O)CN3CN)cc1: N; 225.0

CC1CCCN1:

CC1CCC[NH2+]1: N; 229.0

C=C(C)C1NC1OC:

C=C(C)C1[NH2+]C1OC: N; 223.2
C=C(C)C1NC1[OH+]C: O; 200.9

C=Cc1cc(OC(C)=O)on1:

C=Cc1cc(OC(C)=O)o[nH+]1: N; 212.5
C=Cc1cc(OC(C)=[OH+])on1: O; 189.3

CC(=O)OCC#CCO:

CC(=[OH+])OCC#CCO: O; 200.5
CC(=O)OCC#CC[OH2+]: O; 198.1

C=CCCCCCS:

C=CCCCCC[SH2+]: S; 196.8

COC(=O)c1nc(C#N)co1:

COC(=O)c1[nH+]c(C#N)co1: N; 198.2
COC(=[OH+])c1nc(C#N)co1: O; 190.2
COC(=O)c1nc(C#[NH+])co1: N; 185.5
C[OH+]C(=O)c1nc(C#N)co1: O; 171.6

CC(=O)OC1CCN(CO)C1:

CC(=O)OC1CC[NH+](CO)C1: N; 226.1

C#CCNC(=O)CCc1ccccc1:

C#CCNC(=[OH+])CCc1ccccc1: O; 218.5

ONCc1nnno1:

ONCc1[nH+]nno1: N; 198.4
O[NH2+]Cc1nnno1: N; 197.8
ONCc1n[nH+]no1: N; 185.5
ONCc1nn[nH+]o1: N; 175.6